**Reaction enthalpies from bond strengths (calculated, gas phase, 298.15 K, bond dissociation enthalpies in kJ/mol, machine-learned potential, ±1.8 kJ/mol)**

OC(O)C[SiH3] + water (O) → OC(O)C(O)[SiH3] + hydrogen ([H][H]); broken C-H in OC(O)C[SiH3] 413.6, O-H in water (O) 496.4; formed C-O in OC(O)C(O)[SiH3] 380.5, H-H in hydrogen ([H][H]) 435.4; ΔH 910.0 - 815.9 = 94.1 kJ/mol

OC([SiH3])CBr + hydrogen bromide (Br) → bromine (BrBr) + CC(O)[SiH3]; broken Br-C in OC([SiH3])CBr 294.7, Br-H in hydrogen bromide (Br) 364.7; formed Br-Br in bromine (BrBr) 192.5, C-H in CC(O)[SiH3] 414.2; ΔH 659.4 - 606.7 = 52.7 kJ/mol